**Torsional energies, computed (isolated molecules, the rest relaxed at each angle, atoms numbered as in the SMILES, hydrogens last, ±0.004 eV)**

**C[C@@H](N)C(F)(F)F**

| C1-C2-C4-F5 angle (degrees) | relative energy (eV) |
| --- | --- |
| -150 | 0.110 |
| -120 | 0.225 |
| -90 | 0.100 |
| -60 | 0.000 |
| -30 | 0.107 |
| 0 | 0.225 |
| 30 | 0.104 |
| 60 | 0.000 |
| 90 | 0.106 |
| 120 | 0.225 |
| 150 | 0.104 |
| 180 | 0.000 |

**C=C[C@@H]1CCC=C1[Si](C)(C)C**

| C6-C7-Si8-C9 angle (degrees) | relative energy (eV) |
| --- | --- |
| -150 | 0.035 |
| -120 | 0.004 |
| -90 | 0.005 |
| -60 | 0.047 |
| -30 | 0.037 |
| 0 | 0.005 |
| 30 | 0.005 |
| 60 | 0.048 |
| 90 | 0.036 |
| 120 | 0.005 |
| 150 | 0.005 |
| 180 | 0.048 |

**C[Si](C)(C)[C@@H]1CN1c1ccccc1**

| C6-N7-C8-C9 angle (degrees) | relative energy (eV) |
| --- | --- |
| -150 | 0.134 |
| -120 | 0.145 |
| -90 | 0.064 |
| -60 | 0.000 |
| -30 | 0.041 |
| 0 | 0.129 |
| 30 | 0.134 |
| 60 | 0.145 |
| 90 | 0.076 |
| 120 | 0.002 |
| 150 | 0.032 |
| 180 | 0.128 |